Enthalpies of isomers of C13H11NO4 (calculated, isolated molecules, 298.15 K, machine-learned potential, ±3 kJ/mol)

isomer: enthalpy above the lowest of these (kJ/mol)
C#CCC(=O)CCC(=O)c1ccc([N+](=O)[O-])cc1: 461
O=[N+]([O-])c1ccc(/C=C/[C@H](O)c2ccco2)cc1: 412
COC(=O)C(=O)CCC(=O)c1ccc(C#N)cc1: 71
COC(=O)CC(=O)/C=C(\O)c1ccc(C#N)cc1: 41
N#Cc1ccc(C(=O)CCC(=O)CC(=O)O)cc1: 0